Computed isomers (isolated molecules, 298.15 K)

**C15H17N3O5 (±0.3 kcal/mol)**

isomer: enthalpy above the lowest of these (kcal/mol)
- CC(=O)Nc1cccc(C(N)=O)c1C(=O)N[C@H]1CC[C@H]1C(=O)O: 0.0
- CC(=O)Nc1cccc(C(N)=O)c1C(=O)N[C@H]1CC[C@@H]1C(=O)O: 2.9

**C4H8O2S2 (±0.4 kcal/mol)**

- O=CCSSCCO: 0.0
- CSC(=O)C[S@](C)=O: 7.7
- CSCC(=O)[S@](C)=O: 16.6

**C5H10O3 (±0.4 kcal/mol)**

- CC[C@H](O)OC(C)=O: 0.0
- C[C@H](CCO)C(=O)O: 3.0
- CC(C)OC(=O)CO: 8.0
- CC(=O)[C@H](O)[C@H](C)O: 14.4
- OC[C@H]1C[C@@H](O)CO1: 28.7
- CC1(CO)OCCO1: 29.2
- COCCC(=O)CO: 32.7
- COC/C=C/C(O)O: 43.0
- COCC(=O)COC: 49.3
- OCC(CO)[C@H]1CO1: 52.0
- OCCOC[C@H]1CO1: 60.5
- CCOC1COOC1: 93.3

**C13H16S2 (±0.7 kcal/mol)**

- C=C[C@H](S/C=C\SC)c1ccc(C)cc1: 0.0
- C=C[C@H](S/C=C/c1cccs1)C1CCC1: 19.2
- C=C[C@H](S/C=C\C1CCC1)c1cccs1: 24.6

**C16H18N2 (±0.3 kcal/mol)**

- C[C@H](c1cnccn1)[C@@H]1CCCc2ccccc21: 0.0
- C[C@H](c1cnccn1)[C@H]1CCCc2ccccc21: 0.5

**C20H30N2 (±0.3 kcal/mol)**

- CN(c1ccncc1)[C@H]1C[C@H]2CCCC[C@]23CCCCC[C@H]13: 0.0
- CN(c1ccncc1)[C@H]1C[C@H]2CCCC[C@]23CCCCC[C@@H]13: 3.4
- CN(c1ccncc1)[C@H]1C[C@H]2CCCC[C@@]23CCCCC[C@@H]13: 5.8
- CN(c1ccncc1)[C@H]1C[C@H]2CCCC[C@@]23CCCCC[C@H]13: 11.1

**C12H14O3 (±0.2 kcal/mol)**

- COc1ccc([C@H](C=O)C[C@H]2CO2)cc1: 0.0
- COc1ccc([C@H](C=O)C[C@@H]2CO2)cc1: 0.3

**C7H15NO3S (±0.5 kcal/mol)**

- CC(=O)NC(C)(C)CS(C)(=O)=O: 0.0
- COC(CSC)(NC(C)=O)OC: 18.8
- CS(=O)(=O)C1CCN(CO)CC1: 21.9
- CS(=O)(=O)[C@H]1CCC[C@H](CN)O1: 22.0
- CN(C)C/C=C/COS(C)(=O)=O: 43.0
- CC(C)(C)/C(CS(C)(=O)=O)=N/O: 48.1